**Vibrations of C=C[C@@H](CF)O/C=C\CC(C)=O, C9H13FO2 (computed, isolated molecules, harmonic)**

Vibrational wavenumbers, cm⁻¹: 18, 33, 43, 65, 74, 105, 117, 126, 186, 215, 276, 324, 369, 391, 438, 458, 502, 530, 609, 650, 736, 752, 819, 871, 912, 932, 959, 962, 989, 1014, 1022, 1048, 1089, 1104, 1138, 1161, 1194, 1196, 1263, 1270, 1285, 1307, 1314, 1328, 1360, 1395, 1418, 1431, 1469, 1470, 1482, 1486, 1522, 1697, 1715, 1775, 3029, 3043, 3062, 3066, 3117, 3128, 3128, 3147, 3160, 3164, 3177, 3208, 3243
Zero-point energy: 538.8 kJ/mol
Entropy at 298.15 K (vibrations below 60 cm^-1 counted as 60): 499.2 J/(mol K)
Rotational constants (GHz): 1.804, 0.394, 0.338